# Computed geometry and vibrations (isolated molecules, Å, at the energy minimum)

## COc1cccc(NC(=O)[C@@H]2CCCOC2)c1, C13H17NO3

Vibrational wavenumbers, cm⁻¹: 14, 26, 63, 66, 98, 128, 173, 208, 215, 246, 252, 271, 294, 316, 370, 395, 443, 459, 462, 468, 552, 553, 564, 592, 623, 700, 745, 746, 784, 790, 842, 872, 874, 893, 898, 938, 976, 980, 980, 996, 1012, 1040, 1058, 1081, 1108, 1121, 1147, 1161, 1178, 1182, 1198, 1207, 1213, 1236, 1258, 1300, 1310, 1316, 1325, 1346, 1352, 1360, 1375, 1388, 1412, 1424, 1466, 1485, 1496, 1499, 1503, 1506, 1515, 1516, 1526, 1570, 1649, 1658, 1741, 2986, 3004, 3028, 3034, 3038, 3044, 3086, 3097, 3098, 3102, 3112, 3160, 3175, 3198, 3215, 3277, 3639
Zero-point energy: 756 kJ/mol
Entropy at 298.15 K (vibrations below 60 cm^-1 counted as 60): 524.5 J/(mol K)
Rotational constants (GHz): 1.125, 0.196, 0.179

34
COc1cccc(NC(=O)[C@@H]2CCCOC2)c1
C -4.520 1.111 -0.661
O -4.117 2.437 -0.365
C -2.798 2.638 -0.119
C -2.424 3.955 0.149
C -1.095 4.238 0.412
C -0.137 3.231 0.411
C -0.522 1.920 0.144
N 0.484 0.936 0.168
C 0.381 -0.407 -0.062
O -0.655 -0.974 -0.361
C 1.674 -1.176 0.122
C 1.955 -2.070 -1.085
C 3.145 -2.977 -0.793
C 2.931 -3.719 0.513
O 2.711 -2.818 1.586
C 1.548 -2.047 1.375
C -1.857 1.611 -0.126
H -4.028 0.744 -1.563
H -4.302 0.437 0.168
H -5.592 1.156 -0.823
H -3.179 4.726 0.148
H -0.797 5.256 0.622
H 0.900 3.461 0.620
H 1.402 1.272 0.402
H 2.514 -0.492 0.273
H 2.134 -1.463 -1.973
H 1.062 -2.668 -1.274
H 3.287 -3.695 -1.603
H 4.059 -2.385 -0.714
H 3.804 -4.306 0.786
H 2.070 -4.395 0.425
H 0.672 -2.697 1.262
H 1.415 -1.435 2.266
H -2.124 0.591 -0.330

## N#CC/C=C\c1cccc([N+](=O)[O-])c1, C10H8N2O2

Vibrational wavenumbers, cm⁻¹: 29, 43, 44, 108, 129, 171, 208, 244, 304, 367, 390, 419, 437, 446, 492, 542, 590, 651, 690, 722, 739, 767, 819, 833, 909, 928, 934, 956, 969, 995, 1012, 1018, 1042, 1110, 1119, 1186, 1215, 1235, 1275, 1326, 1330, 1339, 1386, 1427, 1468, 1478, 1521, 1594, 1624, 1668, 1701, 2296, 3066, 3115, 3162, 3188, 3192, 3210, 3222, 3239
Zero-point energy: 428 kJ/mol
Entropy at 298.15 K (vibrations below 60 cm^-1 counted as 60): 461.8 J/(mol K)
Rotational constants (GHz): 1.840, 0.329, 0.289

22
N#CC/C=C\c1cccc([N+](=O)[O-])c1
N -2.321 1.849 3.368
C -1.245 1.540 3.079
C 0.102 1.122 2.681
C 0.226 -0.377 2.593
C 0.204 -1.092 1.464
C -0.013 -0.573 0.102
C -1.004 0.369 -0.189
C -1.184 0.840 -1.486
C -0.383 0.376 -2.520
C 0.581 -0.574 -2.220
N 1.430 -1.087 -3.305
O 1.257 -0.626 -4.423
O 2.256 -1.942 -3.022
C 0.776 -1.062 -0.941
H 0.806 1.509 3.417
H 0.332 1.589 1.725
H 0.374 -0.896 3.531
H 0.383 -2.157 1.540
H -1.663 0.715 0.596
H -1.958 1.564 -1.691
H -0.498 0.721 -3.535
H 1.540 -1.805 -0.766

## C=C[C@@H](C=O)C[C@H](C=C)N(C)C, C10H17NO

Vibrational wavenumbers, cm⁻¹: 46, 61, 85, 95, 108, 151, 164, 206, 237, 258, 272, 289, 296, 316, 351, 396, 420, 429, 489, 567, 659, 700, 716, 798, 863, 935, 939, 946, 950, 960, 1004, 1026, 1027, 1058, 1070, 1088, 1111, 1122, 1130, 1174, 1192, 1199, 1258, 1270, 1304, 1314, 1322, 1327, 1352, 1374, 1396, 1412, 1443, 1459, 1464, 1470, 1488, 1495, 1503, 1511, 1523, 1687, 1687, 1760, 2960, 2966, 2981, 3028, 3044, 3050, 3074, 3089, 3096, 3119, 3137, 3141, 3143, 3150, 3161, 3231, 3237
Zero-point energy: 666 kJ/mol
Entropy at 298.15 K (vibrations below 60 cm^-1 counted as 60): 487.6 J/(mol K)
Rotational constants (GHz): 1.333, 0.615, 0.497

29
C=C[C@@H](C=O)C[C@H](C=C)N(C)C
C 0.820 -2.324 -3.333
C 0.901 -2.225 -2.008
C 0.092 -1.265 -1.184
C -0.719 -2.071 -0.182
O -0.201 -2.717 0.700
C 0.988 -0.258 -0.458
C 0.165 0.889 0.121
C 1.037 1.894 0.823
C 1.037 3.196 0.544
N -0.929 0.357 0.949
C -0.501 -0.103 2.264
C -2.013 1.314 1.088
H 1.430 -3.027 -3.881
H 0.143 -1.700 -3.903
H 1.579 -2.863 -1.452
H -0.601 -0.728 -1.836
H -1.808 -2.104 -0.341
H 1.719 0.151 -1.156
H 1.545 -0.776 0.326
H -0.321 1.398 -0.716
H 1.694 1.515 1.599
H 0.396 3.602 -0.229
H 1.677 3.889 1.070
H 0.336 -0.790 2.174
H -1.323 -0.649 2.725
H -0.220 0.725 2.926
H -1.709 2.224 1.622
H -2.384 1.597 0.104
H -2.828 0.849 1.642